## Calculated conformers (gas phase, atoms numbered as in the SMILES, hydrogens last, ±0.004 eV)

### CC(C)c1cnc(C2CC2)nc1

conformer	shape	relative energy (eV)
1	C1-C2-C4-C5 -62°; N6-C7-C8-C9 35°	0.000
2	C1-C2-C4-C5 100°; N6-C7-C8-C9 32°	0.009

### O=C(O)c1cccc(S(=O)(=O)NCC2CC2)c1

conformer	shape	relative energy (eV)
1	O1-C2-O3-H18 -1°; O1-C2-C4-C5 0°; C7-C8-S9-O10 20°; C8-S9-N12-C13 62°; S9-N12-C13-C14 177°	0.000
2	O1-C2-O3-H18 0°; O1-C2-C4-C5 -176°; C7-C8-S9-O10 -20°; C8-S9-N12-C13 63°; S9-N12-C13-C14 174°	0.008
3	O1-C2-O3-H18 0°; O1-C2-C4-C5 -1°; C7-C8-S9-O10 -167°; C8-S9-N12-C13 86°; S9-N12-C13-C14 179°	0.035
4	O1-C2-O3-H18 0°; O1-C2-C4-C5 0°; C7-C8-S9-O10 -165°; C8-S9-N12-C13 91°; S9-N12-C13-C14 85°	0.037
5	O1-C2-O3-H18 -1°; O1-C2-C4-C5 0°; C7-C8-S9-O10 23°; C8-S9-N12-C13 -62°; S9-N12-C13-C14 -168°	0.039

### C=C(C(=O)OC)[C@H]1CC[C@H](/C=N/O)CN1

conformer	shape	relative energy (eV)
1	C1-C2-C3-O4 -179°; C2-C3-O5-C6 -179°; C1-C2-C7-C8 -101°; C9-C10-C11-N12 119°; C11-N12-O13-H28 180°; C2 on C7 equatorial; C11 on C10 equatorial	0.000
2	C1-C2-C3-O4 -177°; C2-C3-O5-C6 -180°; C1-C2-C7-C8 -103°; C9-C10-C11-N12 -3°; C11-N12-O13-H28 -180°; C2 on C7 equatorial; C11 on C10 equatorial	0.012
3	C1-C2-C3-O4 3°; C2-C3-O5-C6 180°; C1-C2-C7-C8 -101°; C9-C10-C11-N12 120°; C11-N12-O13-H28 180°; C2 on C7 equatorial; C11 on C10 equatorial	0.034
4	C1-C2-C3-O4 2°; C2-C3-O5-C6 179°; C1-C2-C7-C8 -100°; C9-C10-C11-N12 -122°; C11-N12-O13-H28 180°; C2 on C7 equatorial; C11 on C10 equatorial	0.034

### C=C(C(=O)OC)[C@H]1CC[C@H](/C=N\O)CN1

conformer	shape	relative energy (eV)
1	C1-C2-C3-O4 -166°; C2-C3-O5-C6 -178°; C1-C2-C7-C8 -118°; C9-C10-C11-N12 -64°; C11-N12-O13-H28 179°; C2 on C7 equatorial; C11 on C10 equatorial	0.000
2	C1-C2-C3-O4 -176°; C2-C3-O5-C6 -179°; C1-C2-C7-C8 -106°; C9-C10-C11-N12 163°; C11-N12-O13-H28 -177°	0.112
3	C1-C2-C3-O4 -167°; C2-C3-O5-C6 -178°; C1-C2-C7-C8 -122°; C9-C10-C11-N12 -73°; C11-N12-O13-H28 -179°; hydrogen bond N15-H···O13 2.19 Å	0.115
4	C1-C2-C3-O4 -167°; C2-C3-O5-C6 -178°; C1-C2-C7-C8 -120°; C9-C10-C11-N12 82°; C11-N12-O13-H28 178°	0.133
5	C1-C2-C3-O4 -171°; C2-C3-O5-C6 -179°; C1-C2-C7-C8 -113°; C9-C10-C11-N12 89°; C11-N12-O13-H28 178°	0.141

### C=C(C(=O)OC)[C@H]1CC[C@@H](/C=N/O)CN1

conformer	shape	relative energy (eV)
1	C1-C2-C3-O4 -177°; C2-C3-O5-C6 -180°; C1-C2-C7-C8 -102°; C9-C10-C11-N12 -109°; C11-N12-O13-H28 180°; C2 on C7 equatorial; C11 on C10 axial	0.000
2	C1-C2-C3-O4 -178°; C2-C3-O5-C6 180°; C1-C2-C7-C8 -101°; C9-C10-C11-N12 -16°; C11-N12-O13-H28 -179°; C2 on C7 equatorial; C11 on C10 axial	0.013
3	C1-C2-C3-O4 -177°; C2-C3-O5-C6 -179°; C1-C2-C7-C8 -6°; C9-C10-C11-N12 -107°; C11-N12-O13-H28 179°; C2 on C7 equatorial; C11 on C10 axial; hydrogen bond N15-H···O4 2.22 Å	0.023
4	C1-C2-C3-O4 0°; C2-C3-O5-C6 180°; C1-C2-C7-C8 -101°; C9-C10-C11-N12 -110°; C11-N12-O13-H28 180°; C2 on C7 equatorial; C11 on C10 axial	0.033
5	C1-C2-C3-O4 4°; C2-C3-O5-C6 -180°; C1-C2-C7-C8 -101°; C9-C10-C11-N12 -16°; C11-N12-O13-H28 -178°; C2 on C7 equatorial; C11 on C10 axial	0.045

### CC(=O)O[P@H]Cc1ccc([N+](=O)[O-])cc1

conformer	shape	relative energy (eV)
1	C1-C2-O4-P5 -175°; C2-O4-P5-C6 -74°; O4-P5-C6-C7 -34°; P5-C6-C7-C8 -80°; C9-C10-N11-O12 -3°	0.000
2	C1-C2-O4-P5 -176°; C2-O4-P5-C6 -73°; O4-P5-C6-C7 -33°; P5-C6-C7-C8 99°; C9-C10-N11-O12 180°	0.000
3	C1-C2-O4-P5 179°; C2-O4-P5-C6 64°; O4-P5-C6-C7 -163°; P5-C6-C7-C8 92°; C9-C10-N11-O12 180°	0.050
4	C1-C2-O4-P5 -171°; C2-O4-P5-C6 -78°; O4-P5-C6-C7 -159°; P5-C6-C7-C8 95°; C9-C10-N11-O12 180°	0.055